# Conformers (calculated, isolated molecules, atoms numbered as in the SMILES, hydrogens last, ±0.1 kcal/mol)

## COC(=O)c1ccc2cccc(C(C)C)c2c1

| conformer | shape | energy above the lowest (kcal/mol) |
| --- | --- | --- |
| 1 | C1-O2-C3-O4 0°; O2-C3-C5-C6 -179°; C11-C12-C13-C14 102° | 0.00 |
| 2 | C1-O2-C3-O4 0°; O2-C3-C5-C6 -1°; C11-C12-C13-C14 22° | 0.00 |
| 3 | C1-O2-C3-O4 0°; O2-C3-C5-C6 0°; C11-C12-C13-C14 -115° | 1.76 |
| 4 | C1-O2-C3-O4 0°; O2-C3-C5-C6 -179°; C11-C12-C13-C14 -115° | 1.78 |

## COC(=O)c1ccc2cccc(C(F)(F)F)c2c1

| conformer | shape | energy above the lowest (kcal/mol) |
| --- | --- | --- |
| 1 | C1-O2-C3-O4 0°; O2-C3-C5-C6 180°; C11-C12-C13-F14 -119° | 0.00 |
| 2 | C1-O2-C3-O4 0°; O2-C3-C5-C6 0°; C11-C12-C13-F14 -120° | 0.49 |

## COC(=O)c1ccc2cccc(C=O)c2c1

| conformer | shape | energy above the lowest (kcal/mol) |
| --- | --- | --- |
| 1 | C1-O2-C3-O4 0°; O2-C3-C5-C6 180°; C11-C12-C13-O14 180° | 0.00 |
| 2 | C1-O2-C3-O4 0°; O2-C3-C5-C6 0°; C11-C12-C13-O14 180° | 0.87 |
| 3 | C1-O2-C3-O4 0°; O2-C3-C5-C6 180°; C11-C12-C13-O14 -1° | 1.53 |
| 4 | C1-O2-C3-O4 0°; O2-C3-C5-C6 -1°; C11-C12-C13-O14 1° | 1.61 |